Conformers (computed, gas phase, atoms numbered as in the SMILES, hydrogens last, ±0.1 kcal/mol):

CP(C)[C@]12CCCC[C@H]1CN[C@@H](O)NCC2

conformer: shape, energy above the lowest (kcal/mol)
- 1: C1-P2-C4-C5 -56°; N11-C12-O13-H36 68°; P2 on C4 axial; C16 on C4 equatorial; C10 on C9 axial, 0.00
- 2: C1-P2-C4-C5 -55°; N11-C12-O13-H36 -73°; P2 on C4 axial; C16 on C4 equatorial; C10 on C9 axial, 1.94
- 3: C1-P2-C4-C5 42°; N11-C12-O13-H36 -32°; P2 on C4 equatorial; C16 on C4 axial; C10 on C9 equatorial, 2.27
- 4: C1-P2-C4-C5 -167°; N11-C12-O13-H36 68°; P2 on C4 axial; C16 on C4 equatorial; C10 on C9 axial, 3.42
- 5: C1-P2-C4-C5 -167°; N11-C12-O13-H36 -73°; P2 on C4 axial; C16 on C4 equatorial; C10 on C9 axial, 5.35

CP(C)[C@]12CCCC[C@@H]1CN[C@H](O)NCC2

- 1: C1-P2-C4-C5 -76°; N11-C12-O13-H36 -34°; P2 on C4 axial; C16 on C4 equatorial; C10 on C9 equatorial, 0.00
- 2: C1-P2-C4-C5 -40°; N11-C12-O13-H36 -52°, 0.91
- 3: C1-P2-C4-C5 -76°; N11-C12-O13-H36 -45°; P2 on C4 axial; C16 on C4 equatorial; C10 on C9 equatorial, 1.31
- 4: C1-P2-C4-C5 31°; N11-C12-O13-H36 -34°; P2 on C4 axial; C16 on C4 equatorial; C10 on C9 equatorial, 2.11

CP(C)[C@]12CCCC[C@@H]1CN[C@@H](O)NCC2

- 1: C1-P2-C4-C5 -43°; N11-C12-O13-H36 84°; P2 on C4 axial; C16 on C4 equatorial; C10 on C9 equatorial, 0.00
- 2: C1-P2-C4-C5 30°; N11-C12-O13-H36 82°; P2 on C4 axial; C16 on C4 equatorial; C10 on C9 equatorial, 2.28
- 3: C1-P2-C4-C5 -146°; N11-C12-O13-H36 43°; P2 on C4 axial; C16 on C4 equatorial; C10 on C9 equatorial, 2.42
- 4: C1-P2-C4-C5 -143°; N11-C12-O13-H36 44°; P2 on C4 axial; C16 on C4 equatorial; C10 on C9 equatorial, 2.52
- 5: C1-P2-C4-C5 -62°; N11-C12-O13-H36 -28°; P2 on C4 axial; C16 on C4 equatorial; C10 on C9 equatorial, 3.05

CP(C)[C@]12CCCCC[C@@H]1COC2

- 1: C1-P2-C4-C5 -58°, 0.00
- 2: C1-P2-C4-C5 -157°, 1.77
- 3: C1-P2-C4-C5 39°, 3.33
- 4: C1-P2-C4-C5 33°, 4.41
- 5: C1-P2-C4-C5 -43°, 7.20

CP(C)[C@]12CCCCC[C@H]1Cc1ccoc1C2

- 1: C1-P2-C4-C5 177°, 0.00
- 2: C1-P2-C4-C5 43°, 0.33
- 3: C1-P2-C4-C5 -51°, 0.38
- 4: C1-P2-C4-C5 -165°, 1.94

CP(C)[C@]12CCCCC[C@@H]1Cc1ccoc1C2

- 1: C1-P2-C4-C5 -50°, 0.00
- 2: C1-P2-C4-C5 -146°, 1.30
- 3: C1-P2-C4-C5 60°, 1.70
- 4: C1-P2-C4-C5 -167°, 3.32